## Electron affinities of radicals (calculated, gas phase, 298.15 K, from a machine-learned potential, ±0.5 kcal/mol)

radical: anion, electron affinity (kcal/mol)
[C]#Cc1ccncc1OC: [C-]#Cc1ccncc1OC, 82.3